**Reaction thermochemistry, calculated (isolated molecules, 298.15 K, machine-learned potential, ±0.03 eV)**

reaction	type	ΔH (eV)
CC(=O)CC1CCC=C1Cc1ccccc1 + O (water) -> CC(=O)CC1CCCC1(O)Cc1ccccc1	addition of water to the C=C bond	-0.403
CC(=O)CC1CCC=C1NC(C)=O + CO (methanol) -> COC(C)(O)CC1CCC=C1NC(C)=O	addition of methanol to the carbonyl group	-0.332
CC(=O)NC1C=CCC1 + ClCl (chlorine) -> CC(=O)NC1C=CCC1Cl + Cl (hydrogen chloride)	chlorination of a saturated carbon	-1.324
CC(=O)OC1=CCCC1 + ClCl (chlorine) -> O=C(CCl)OC1=CCCC1 + Cl (hydrogen chloride)	chlorination of a saturated carbon	-0.990
CC(=O)OC1C=CCC1 + ClCl (chlorine) -> O=C(CCl)OC1C=CCC1 + Cl (hydrogen chloride)	chlorination of a saturated carbon	-0.994
CC(C)(C)C1=CCCC1OC(F)(F)F + ClCl (chlorine) -> CC(C)(C)C1=CCCC1(Cl)OC(F)(F)F + Cl (hydrogen chloride)	chlorination of a saturated carbon	-1.173
CC(C)(C)C1=CCCC1c1ccc(C#N)cc1 + Br (hydrogen bromide) -> CC(C)(C)C1(Br)CCCC1c1ccc(C#N)cc1	addition of hydrogen bromide to the C=C bond	-0.503
CC(C)(C)C1CCC=C1Br + Cl (hydrogen chloride) -> CC(C)(C)C1CCC=C1Cl + Br (hydrogen bromide)	exchange of bromine for chlorine	0.041
CC(C)C1C=CCC1 + [H][H] (hydrogen) -> CC(C)C1CCCC1 (isopropylcyclopentane)	hydrogenation of the C=C bond	-1.147
CC1=CCCC1 + Cl (hydrogen chloride) -> CC1(Cl)CCCC1	addition of hydrogen chloride to the C=C bond	-0.642
CC1=CCCC1C#N + O (water) -> CC1=CCCC1C(N)=O	addition of water to the C≡N bond	-0.750
CC1=CCCC1c1ccco1 + ClCl (chlorine) -> CC1=CCCC1c1ccc(Cl)o1 + Cl (hydrogen chloride)	chlorination of the aromatic ring	-1.163